## Enthalpies of isomers (calculated, isolated molecules, 298.15 K)

### C7H10O4S (±0.9 kJ/mol)

| isomer | relative enthalpy (kJ/mol) |
| --- | --- |
| CC(=O)O[C@@H](C=O)/C=C/[S@](C)=O | 0.0 |
| CC(=O)O[C@@H](C=O)/C=C\[S@@](C)=O | 8.3 |
| CC(=O)O[C@@H](C=O)/C=C/[S@@](C)=O | 0.5 |
| CC(=O)O[C@@H](C=O)/C=C\[S@](C)=O | 7.1 |

### C7H15NS (±0.8 kJ/mol)

| isomer | relative enthalpy (kJ/mol) |
| --- | --- |
| CS[C@@H]1CC[C@H]1N(C)C | 0.0 |
| CS[C@@H]1CC[C@@H]1N(C)C | 4.8 |

### C9H12BNO6S (±1.2 kJ/mol)

| isomer | relative enthalpy (kJ/mol) |
| --- | --- |
| O=C(O[C@@]1(B(O)O)OCN[C@@H]1CO)c1cccs1 | 5.0 |
| O=C(O[C@@]1(B(O)O)OCN[C@H]1CO)c1cccs1 | 0.0 |

### C10H17N (±0.9 kJ/mol)

| isomer | relative enthalpy (kJ/mol) |
| --- | --- |
| C1CN[C@@H]2C[C@@H]3CC[C@H]3[C@H]2C1 | 121.2 |
| C1CN[C@@H]2C[C@@H]3CC[C@@H]3[C@@H]2C1 | 4.3 |
| C1CN[C@@H]2C[C@@H]3CC[C@H]3[C@@H]2C1 | 87.5 |
| C1CN[C@@H]2C[C@@H]3CC[C@@H]3[C@H]2C1 | 0.0 |

### C9H8N2O3 (±1 kJ/mol)

| isomer | relative enthalpy (kJ/mol) |
| --- | --- |
| O=C/C=N/Cc1ccc([N+](=O)[O-])cc1 | 0.0 |
| O=C/C=N\Cc1ccc([N+](=O)[O-])cc1 | 24.5 |

### C9H6ClF (±2 kJ/mol)

| isomer | relative enthalpy (kJ/mol) |
| --- | --- |
| FCC#Cc1ccc(Cl)cc1 | 0.0 |
| Fc1ccc([C@@H]2C=C2Cl)cc1 | 76.4 |
| FC1=C[C@@H]1c1ccc(Cl)cc1 | 96.6 |
| FC=C=Cc1ccc(Cl)cc1 | 2.6 |